**Reaction thermochemistry (computed, isolated molecules, 298.15 K, from a machine-learned potential, ±2 kJ/mol)**

reaction: ΔH (kJ/mol); ΔG (kJ/mol)
- C1CC1CNCC1CC1 + hydrogen ([H][H]) ⇌ CCCCNCC1CC1: -148.8; -117.2
- C1CC1CNCC1CC1 + methane (C) ⇌ methylcyclopropane (CC1CC1) + CNCC1CC1: 21.2; 13.0
- C=CCNCC#N + hydrogen ([H][H]) ⇌ CCCNCC#N: -126.1; -91.8
- C=CCNCC#N + chlorine (ClCl) ⇌ C=CCNC(Cl)C#N + hydrogen chloride (Cl): -118.7; -116.6
- C=CCNCC(=O)OC + water (O) ⇌ C=CCNCC(=O)O + methanol (CO): 23.1; 19.8
- C=CCNCC(=O)OC + hydrogen chloride (Cl) ⇌ COC(=O)CNCCCCl: -63.5; -18.4
- C=CCNCC(C)(C)C + bromine (BrBr) ⇌ CC(C)(C)CNCC(Br)CBr: -132.1; -80.8
- C=CCNCC(C)(C)C + hydrogen ([H][H]) ⇌ CCCNCC(C)(C)C: -126.6; -90.9
- C=CCNCC(C)=O + hydrogen ([H][H]) ⇌ CCCNCC(C)=O: -124.9; -88.4
- C=CCNCC(C)=O + 1,3-butadiene (C=CC=C) ⇌ CC(=O)CNCC1CC=CCC1: -165.6; -103.2
- C=CCNCC(F)(F)F + chlorine (ClCl) ⇌ C=CC(Cl)NCC(F)(F)F + hydrogen chloride (Cl): -140.4; -136.8
- C=CCNCC(F)(F)F + hydrogen chloride (Cl) ⇌ CC(Cl)CNCC(F)(F)F: -76.1; -31.3
- C=CCNCC=O + water (O) ⇌ O=CCNCCCO: -45.9; 3.1
- C=CCNCC=O + hydrogen ([H][H]) ⇌ CCCNCC=O: -126.3; -91.7
- C=CCNCCC + hydrogen chloride (Cl) ⇌ CCCNCCCCl: -65.8; -20.5
- C=CCNCCC + chlorine (ClCl) ⇌ C=CCNCC(C)Cl + hydrogen chloride (Cl): -137.5; -134.0